**Deprotonation enthalpies, computed (gas phase, 298.15 K, machine-learned potential, ±2 kJ/mol)**

COC(=O)c1cc(OC(C)=O)on1:

ion formed: atom; deprotonation enthalpy (kJ/mol)
- [CH2-]C(=O)Oc1cc(C(=O)OC)no1: C; 1457.4

C#CN=CC=CCC:

- [C-]#CN=CC=CCC: C; 1561.8

OCc1cc2cccc(C3CC3)c2[nH]1:

- OCc1cc2cccc(C3CC3)c2[n-]1: N; 1429.3
- [O-]Cc1cc2cccc(C3CC3)c2[nH]1: O; 1504.5

CC(C)(C)CC(=O)c1cccc(Br)c1:

- CC(C)(C)[CH-]C(=O)c1cccc(Br)c1: C; 1474.5

NCCC(F)CO:

- NCCC(F)C[O-]: O; 1547.2

COC(=O)C1CCN(C(=O)O)CC1:

- COC(=O)C1CCN(C(=O)[O-])CC1: O; 1433.5
- COC(=O)[C-]1CCN(C(=O)O)CC1: C; 1521.3

CC(=O)CC(CO)NC(C)=O:

- CC(=O)[CH-]C(CO)NC(C)=O: C; 1440.0
- CC(=O)CC(CO)[N-]C(C)=O: N; 1446.0
- [CH2-]C(=O)CC(CO)NC(C)=O: C; 1448.2
- CC(=O)CC(C[O-])NC(C)=O: O; 1485.2
- [CH2-]C(=O)NC(CO)CC(C)=O: C; 1509.8

CCOC1(C(N)C(=O)Nc2cnnc(C(=O)OC)c2)CCCS1:

- CCOC1(C(N)C(=O)[N-]c2cnnc(C(=O)OC)c2)CCCS1: N; 1376.9
- CCOC1([C-](N)C(=O)Nc2cnnc(C(=O)OC)c2)CCCS1: C; 1455.1

O=C(O)C1CC2CCCCC2CO1:

- O=C([O-])C1CC2CCCCC2CO1: O; 1429.0
- O=C(O)[C-]1CC2CCCCC2CO1: C; 1548.6